Calculated bond dissociation enthalpies (gas phase, 298.15 K, ±2 kJ/mol):

**C1CCC2OCC2NC1**

bond: radicals formed | bond dissociation enthalpy (kJ/mol)
C-H: C1CCC2OC[C]2NC1 + [H] | 390
C-H: [CH]1CCCC2OCC2N1 + [H] | 390
N-H: C1CCC2OCC2[N]C1 + [H] | 392
C-H: C1CC[C]2OCC2NC1 + [H] | 392
C-H: [CH]1OC2CCCCNC12 + [H] | 395
C-H: [CH]1CCNC2COC2C1 + [H] | 409
C-H: [CH]1CCCNC2COC12 + [H] | 411
C-H: [CH]1CCC2OCC2NC1 + [H] | 413

**C1CCC2OCCC2C1**

C-H: [CH]1CC2CCCCC2O1 + [H] | 391
C-H: C1CCC2CCO[C]2C1 + [H] | 391
C-H: C1CCC2OCC[C]2C1 + [H] | 405
C-H: [CH]1COC2CCCCC12 + [H] | 413
C-H: [CH]1CCC2OCCC2C1 + [H] | 415
C-H: [CH]1CCCC2OCCC12 + [H] | 416
C-H: [CH]1CCC2CCOC2C1 + [H] | 417
C-H: [CH]1CCCC2CCOC12 + [H] | 417